Reaction enthalpies from bond strengths, computed (isolated molecules, 298.15 K, bond dissociation enthalpies in kJ/mol, ±2 kJ/mol)

CC1CNCCC1C(F)F + CCl -> CC + FC(F)C1CCNCC1Cl
Broken: C-C in CC1CNCCC1C(F)F 372.9, C-Cl in CCl 349.7
Formed: C-C in CC 376.5, C-Cl in FC(F)C1CCNCC1Cl 361.7
ΔH = 722.6 - 738.2 = -15.6 kJ/mol